Proton affinities (computed, isolated molecules, 298.15 K, ±2 kJ/mol)

CC(=O)Nc1cscc1NC(C)=O:

ion formed: atom | proton affinity (kJ/mol)
CC(=O)Nc1cscc1NC(C)=[OH+]: O | 931

CC(=O)Nc1cscc1OC(C)=O:

CC(=O)Oc1cscc1NC(C)=[OH+]: O | 905
CC(=O)Nc1cscc1OC(C)=[OH+]: O | 861

CC(=O)Nc1cscc1S(C)(=O)=O:

CC(=[OH+])Nc1cscc1S(C)(=O)=O: O | 885